# Reaction enthalpies from bond strengths, computed (gas phase, 298.15 K, bond dissociation enthalpies in kcal/mol, ±0.6 kcal/mol)

CN(C)CN=CCC(C)(C)C + ClCl -> CN(C)C(Cl)N=CCC(C)(C)C + Cl
Broken: C-H in CN(C)CN=CCC(C)(C)C 77.2, Cl-Cl in ClCl 57.8
Formed: C-Cl in CN(C)C(Cl)N=CCC(C)(C)C 67.7, H-Cl in Cl 103.0
ΔH = 135.0 - 170.7 = -35.7 kcal/mol